Geometry (computed, isolated molecules, Å, at the energy minimum)

23
C9H6ClN5OS
H -1.9725 -1.6778 -2.8646
Cl -2.0888 1.9363 0.6274
C 2.1068 0.0303 0.1227
N -1.2607 1.2546 3.8593
H 1.5808 -2.7902 -3.5937
N -1.3544 2.1110 4.8240
C -1.4678 -0.4427 -1.1599
H 2.9856 -0.2097 -0.4677
N 0.3128 2.7887 3.1681
C -0.3247 1.6610 2.9425
C 0.8977 -0.4096 -0.6455
H -2.4784 -0.1244 -0.9519
N -0.0205 0.8419 1.8627
C -1.2004 -1.2963 -2.2138
C 0.5031 -2.5739 -3.5361
N 1.1409 -1.2238 -1.6767
C -0.7127 0.8645 0.8087
C -0.4215 -0.0008 -0.3504
S -0.2961 3.3521 4.5580
H 2.1620 -0.4871 1.0786
H 2.0830 1.0957 0.3408
O -0.2973 -3.0429 -4.3092
C 0.1231 -1.6570 -2.4233

Structure: Cc1nc(C=O)ccc1/C(Cl)=N/c1nnsn1